## Calculated geometry and vibrations (isolated molecules, Å, at the energy minimum)

### C=C(C)C/C(O)=C\C(N)=O, C7H11NO2

Frequencies (harmonic, cm-1): 36, 41, 66, 155, 168, 182, 185, 203, 315, 377, 403, 441, 472, 492, 511, 556, 632, 676, 728, 758, 846, 852, 872, 924, 955, 983, 1001, 1051, 1073, 1088, 1184, 1234, 1284, 1301, 1328, 1364, 1419, 1451, 1456, 1482, 1491, 1502, 1625, 1698, 1712, 1753, 3034, 3042, 3096, 3133, 3136, 3139, 3180, 3229, 3613, 3745, 3754
Zero-point energy: 457.1 kJ/mol
Entropy at 298.15 K (vibrations below 60 cm^-1 counted as 60): 439.6 J/(mol K)
Rotational constants (GHz): 2.504, 0.745, 0.656

21
C7H11NO2
C 1.061 -2.382 -1.562
C 1.032 -1.289 -0.794
C 2.076 -0.217 -0.869
C -0.088 -1.045 0.183
C -0.964 0.079 -0.291
O -1.402 -0.036 -1.569
C -1.369 1.149 0.411
C -0.994 1.441 1.805
N -1.567 2.580 2.295
O -0.259 0.762 2.508
H 0.300 -3.147 -1.475
H 1.861 -2.550 -2.270
H 2.833 -0.449 -1.615
H 2.561 -0.097 0.101
H 1.623 0.745 -1.115
H 0.287 -0.794 1.173
H -0.710 -1.940 0.263
H -0.924 -0.762 -1.987
H -2.021 1.848 -0.096
H -2.060 3.215 1.699
H -1.274 2.888 3.203

### C[Si](C)(C)[C@H](Nc1ccc(Cl)cc1)C(=O)O, C11H16ClNO2Si

Frequencies (harmonic, cm-1): 27, 35, 43, 61, 77, 103, 113, 143, 152, 169, 174, 180, 186, 212, 234, 259, 273, 288, 319, 363, 418, 425, 486, 541, 554, 586, 626, 638, 656, 683, 685, 702, 708, 711, 715, 751, 774, 817, 829, 833, 856, 872, 874, 895, 935, 947, 967, 1026, 1118, 1122, 1138, 1147, 1181, 1203, 1277, 1290, 1291, 1296, 1300, 1323, 1334, 1385, 1435, 1457, 1458, 1462, 1468, 1472, 1479, 1526, 1539, 1634, 1652, 1804, 3026, 3031, 3031, 3069, 3110, 3112, 3112, 3114, 3120, 3122, 3176, 3197, 3210, 3213, 3580, 3765
Zero-point energy: 662.1 kJ/mol
Entropy at 298.15 K (vibrations below 60 cm^-1 counted as 60): 586.4 J/(mol K)
Rotational constants (GHz): 0.953, 0.187, 0.176

32
C11H16ClNO2Si
C 1.597 0.140 2.617
Si 1.460 -1.171 1.297
C 2.992 -1.235 0.242
C 1.091 -2.827 2.063
C 0.011 -0.667 0.149
N 0.176 0.726 -0.201
C -0.678 1.307 -1.147
C -0.748 2.703 -1.221
C -1.536 3.330 -2.170
C -2.268 2.561 -3.069
Cl -3.254 3.341 -4.262
C -2.215 1.179 -3.012
C -1.426 0.553 -2.051
C -1.313 -0.957 0.799
O -1.920 -0.191 1.503
O -1.736 -2.217 0.554
H 0.636 0.303 3.108
H 1.943 1.092 2.214
H 2.314 -0.167 3.381
H 3.133 -0.293 -0.287
H 3.876 -1.417 0.856
H 2.929 -2.035 -0.497
H 0.876 -3.580 1.305
H 0.233 -2.774 2.734
H 1.949 -3.169 2.645
H 0.111 -1.291 -0.741
H 0.281 1.316 0.610
H -0.172 3.301 -0.526
H -1.586 4.408 -2.218
H -2.792 0.590 -3.710
H -1.409 -0.527 -2.019
H -2.553 -2.331 1.056

### C[C@H]1N[C@H]1C(=O)O, C4H7NO2

Frequencies (harmonic, cm-1): 81, 177, 211, 246, 361, 435, 458, 610, 654, 767, 789, 839, 887, 995, 1023, 1040, 1136, 1163, 1169, 1218, 1260, 1307, 1336, 1410, 1447, 1464, 1507, 1512, 1802, 3047, 3116, 3138, 3156, 3197, 3468, 3771
Zero-point energy: 300.3 kJ/mol
Entropy at 298.15 K (vibrations below 60 cm^-1 counted as 60): 343.1 J/(mol K)
Rotational constants (GHz): 4.592, 2.045, 1.894

14
C4H7NO2
C -0.365 -1.112 1.233
C -1.021 0.053 0.550
N -0.514 1.410 0.709
C -0.408 0.774 -0.608
C 0.940 0.368 -1.065
O 1.924 0.305 -0.370
O 0.951 0.069 -2.376
H 0.719 -1.041 1.192
H -0.673 -2.048 0.769
H -0.670 -1.140 2.278
H -2.103 0.017 0.525
H 0.411 1.360 1.133
H -1.052 1.168 -1.380
H 1.859 -0.182 -2.590

### C[C@H]1N[C@@H]1C(=O)O, C4H7NO2

Frequencies (harmonic, cm-1): 82, 171, 198, 226, 335, 420, 464, 606, 654, 760, 824, 847, 902, 1020, 1033, 1041, 1111, 1154, 1163, 1205, 1267, 1296, 1313, 1406, 1428, 1487, 1496, 1509, 1803, 3046, 3122, 3131, 3153, 3201, 3488, 3772
Zero-point energy: 299.9 kJ/mol
Entropy at 298.15 K (vibrations below 60 cm^-1 counted as 60): 345.5 J/(mol K)
Rotational constants (GHz): 5.805, 1.714, 1.529

14
C4H7NO2
C 0.018 -0.476 -2.046
C 0.502 -0.208 -0.653
N 0.747 1.183 -0.301
C -0.379 0.485 0.330
C -0.205 0.096 1.747
O 0.861 -0.008 2.302
O -1.379 -0.143 2.357
H -0.510 -1.427 -2.096
H -0.652 0.319 -2.366
H 0.859 -0.511 -2.737
H 1.177 -0.936 -0.220
H 1.495 1.224 0.386
H -1.367 0.801 0.033
H -1.168 -0.399 3.264